# Calculated reaction enthalpies from bond strengths (isolated molecules, 298.15 K, bond dissociation enthalpies in kJ/mol, ±2 kJ/mol)

OCCC1(O)CCO1 + [H][H] -> O + OCCC1CCO1
Broken: O-C in OCCC1(O)CCO1 426.0, H-H in [H][H] 435.4
Formed: O-H in O 496.4, C-H in OCCC1CCO1 396.6
ΔH = 861.4 - 893.0 = -31.6 kJ/mol

C#Cc1cc(C#N)no1 + BrBr -> C#CBr + N#Cc1cc(Br)on1
Broken: C-C in C#Cc1cc(C#N)no1 605.7, Br-Br in BrBr 192.5
Formed: C-Br in C#CBr 398.6, C-Br in N#Cc1cc(Br)on1 353.9
ΔH = 798.2 - 752.5 = 45.7 kJ/mol